Computed conformers (gas phase, atoms numbered as in the SMILES, hydrogens last, from a machine-learned potential, ±0.4 kJ/mol)

CC(=O)OC/N=C/CCc1ccccc1:

conformer	shape	relative energy (kJ/mol)
1	C1-C2-O4-C5 -176°; C2-O4-C5-N6 84°; O4-C5-N6-C7 -1°; N6-C7-C8-C9 110°; C7-C8-C9-C10 59°	0.0
2	C1-C2-O4-C5 176°; C2-O4-C5-N6 -79°; O4-C5-N6-C7 124°; N6-C7-C8-C9 3°; C7-C8-C9-C10 179°	9.4
3	C1-C2-O4-C5 176°; C2-O4-C5-N6 -78°; O4-C5-N6-C7 120°; N6-C7-C8-C9 108°; C7-C8-C9-C10 178°	11.4
4	C1-C2-O4-C5 175°; C2-O4-C5-N6 -79°; O4-C5-N6-C7 120°; N6-C7-C8-C9 -119°; C7-C8-C9-C10 -178°	12.2
5	C1-C2-O4-C5 -176°; C2-O4-C5-N6 79°; O4-C5-N6-C7 -126°; N6-C7-C8-C9 110°; C7-C8-C9-C10 59°	12.2

CC(=O)OC/N=C\CCc1ccccc1:

conformer	shape	relative energy (kJ/mol)
1	C1-C2-O4-C5 175°; C2-O4-C5-N6 -76°; O4-C5-N6-C7 153°; N6-C7-C8-C9 -87°; C7-C8-C9-C10 -59°	0.0
2	C1-C2-O4-C5 -175°; C2-O4-C5-N6 80°; O4-C5-N6-C7 -148°; N6-C7-C8-C9 95°; C7-C8-C9-C10 -177°	3.3
3	C1-C2-O4-C5 -179°; C2-O4-C5-N6 -180°; O4-C5-N6-C7 177°; N6-C7-C8-C9 103°; C7-C8-C9-C10 -67°	3.4
4	C1-C2-O4-C5 -175°; C2-O4-C5-N6 173°; O4-C5-N6-C7 -153°; N6-C7-C8-C9 100°; C7-C8-C9-C10 -68°	4.0

CC(C)(C)[C@@]1(O)CC[C@@H]1OC(=O)c1ncno1:

conformer	shape	relative energy (kJ/mol)
1	C1-C2-C5-O6 179°; C2-C5-O6-H27 -84°; C8-C9-O10-C11 76°; C9-O10-C11-O12 2°; O10-C11-C13-N14 0°	0.0
2	C1-C2-C5-O6 -63°; C2-C5-O6-H27 -88°; C8-C9-O10-C11 144°; C9-O10-C11-O12 -3°; O10-C11-C13-N14 -7°	1.4
3	C1-C2-C5-O6 59°; C2-C5-O6-H27 -82°; C8-C9-O10-C11 75°; C9-O10-C11-O12 2°; O10-C11-C13-N14 179°	2.3
4	C1-C2-C5-O6 59°; C2-C5-O6-H27 -161°; C8-C9-O10-C11 82°; C9-O10-C11-O12 0°; O10-C11-C13-N14 -1°	3.2
5	C1-C2-C5-O6 -64°; C2-C5-O6-H27 -84°; C8-C9-O10-C11 146°; C9-O10-C11-O12 1°; O10-C11-C13-N14 178°	3.4

CC(C)(C)[C@@]1(O)CC[C@H]1OC(=O)c1ncno1:

conformer	shape	relative energy (kJ/mol)
1	C1-C2-C5-O6 -58°; C2-C5-O6-H27 -87°; C8-C9-O10-C11 -173°; C9-O10-C11-O12 -4°; O10-C11-C13-N14 2°	0.0
2	C1-C2-C5-O6 59°; C2-C5-O6-H27 -87°; C8-C9-O10-C11 -172°; C9-O10-C11-O12 -5°; O10-C11-C13-N14 -176°	1.3
3	C1-C2-C5-O6 55°; C2-C5-O6-H27 55°; C8-C9-O10-C11 -74°; C9-O10-C11-O12 -1°; O10-C11-C13-N14 1°	5.6
4	C1-C2-C5-O6 60°; C2-C5-O6-H27 -52°; C8-C9-O10-C11 -73°; C9-O10-C11-O12 0°; O10-C11-C13-N14 -178°	6.5
5	C1-C2-C5-O6 55°; C2-C5-O6-H27 55°; C8-C9-O10-C11 -75°; C9-O10-C11-O12 -1°; O10-C11-C13-N14 -177°	7.6

CP(C)C[P@@H]c1ccc(C(F)(F)F)cc1:

conformer	shape	relative energy (kJ/mol)
1	C1-P2-C4-P5 93°; P2-C4-P5-C6 -48°; C4-P5-C6-C7 91°; C8-C9-C10-F11 37°	0.0
2	C1-P2-C4-P5 -80°; P2-C4-P5-C6 -64°; C4-P5-C6-C7 101°; C8-C9-C10-F11 90°	3.3
3	C1-P2-C4-P5 75°; P2-C4-P5-C6 82°; C4-P5-C6-C7 90°; C8-C9-C10-F11 153°	3.3
4	C1-P2-C4-P5 -172°; P2-C4-P5-C6 -168°; C4-P5-C6-C7 93°; C8-C9-C10-F11 91°	4.0
5	C1-P2-C4-P5 77°; P2-C4-P5-C6 -170°; C4-P5-C6-C7 101°; C8-C9-C10-F11 89°	5.4

CC(=O)C[C@@H](C=O)/C=C/[Si](C)(C)C:

conformer	shape	relative energy (kJ/mol)
1	C1-C2-C4-C5 -167°; C2-C4-C5-C6 65°; C4-C5-C6-O7 18°; C4-C5-C8-C9 129°; C8-C9-Si10-C11 -119°	0.0
2	C1-C2-C4-C5 -150°; C2-C4-C5-C6 66°; C4-C5-C6-O7 3°; C4-C5-C8-C9 -98°; C8-C9-Si10-C11 0°	1.5
3	C1-C2-C4-C5 -148°; C2-C4-C5-C6 66°; C4-C5-C6-O7 1°; C4-C5-C8-C9 -4°; C8-C9-Si10-C11 0°	1.5
4	C1-C2-C4-C5 160°; C2-C4-C5-C6 162°; C4-C5-C6-O7 1°; C4-C5-C8-C9 118°; C8-C9-Si10-C11 117°	4.1
5	C1-C2-C4-C5 -173°; C2-C4-C5-C6 -60°; C4-C5-C6-O7 -46°; C4-C5-C8-C9 116°; C8-C9-Si10-C11 -122°	4.7